Distorted molecules, calculated positions (Å) and forces (eV/Å, ±0.009). Atoms in the order of the SMILES, hydrogens last

C=C[C@@H](C#CC)S/C=C/CCO

Energy above the relaxed shape: 0.413 eV

atom	x (Å)	y (Å)	z (Å)	Fx (eV/Å)	Fy (eV/Å)	Fz (eV/Å)
C1	-2.162	-3.444	0.948	-0.463	0.706	1.596
C2	-1.797	-2.463	1.823	0.075	-1.442	-3.182
C3	-0.851	-1.363	1.461	1.584	0.222	0.561
C4	-0.161	-1.484	0.155	-0.842	0.106	0.343
C5	0.316	-1.530	-0.956	-0.563	0.276	1.405
C6	0.940	-1.593	-2.231	1.514	-1.704	-0.615
S7	-1.773	0.233	1.643	0.161	-0.138	-0.215
C8	-0.423	1.333	1.403	0.225	-0.479	0.369
C9	-0.372	2.236	0.438	-1.165	0.898	-1.305
C10	0.772	3.166	0.136	1.266	-2.837	1.441
C11	1.522	2.610	-1.079	-0.253	0.024	-0.313
O12	2.008	1.289	-0.937	1.567	1.387	-0.363
H13	-1.768	-3.461	-0.052	0.086	-0.148	-0.160
H14	-2.929	-4.187	1.260	0.811	0.597	-0.372
H15	-2.254	-2.433	2.752	-0.572	0.215	1.746
H16	-0.024	-1.326	2.235	-0.891	0.027	-0.581
H17	1.580	-2.514	-2.270	-0.495	0.683	-0.015
H18	0.237	-1.689	-3.025	-0.595	0.075	-0.578
H19	1.605	-0.776	-2.423	0.209	0.634	-0.024
H20	0.411	1.218	2.083	0.098	0.001	0.172
H21	-1.239	2.299	-0.264	0.700	-0.118	0.574
H22	1.464	3.149	1.019	-0.479	0.235	-0.755
H23	0.448	4.137	-0.050	-0.557	1.725	-0.339
H24	0.872	2.641	-1.948	-0.341	0.120	-0.199
H25	2.360	3.245	-1.314	0.434	0.095	0.046
H26	1.326	0.760	-0.597	-1.518	-1.160	0.762

COCCO/C=C\c1ccc(C(F)(F)F)cc1

Energy above the relaxed shape: 0.642 eV

atom	x (Å)	y (Å)	z (Å)	Fx (eV/Å)	Fy (eV/Å)	Fz (eV/Å)
C1	0.926	3.086	3.315	0.580	0.178	1.000
O2	-0.280	2.524	2.807	0.836	1.959	-1.092
C3	-0.614	1.301	3.321	0.796	-0.504	1.069
C4	-1.794	0.727	2.630	2.239	-0.223	-1.521
O5	-1.371	0.288	1.317	-0.415	0.247	-0.193
C6	-1.375	1.250	0.351	-0.310	0.061	0.603
C7	-0.948	1.079	-0.895	0.844	-1.612	-0.244
C8	-0.323	-0.100	-1.508	0.142	-1.423	0.475
C9	-0.128	-1.383	-0.821	-0.704	2.529	-0.513
C10	0.460	-2.434	-1.458	0.173	0.038	0.213
C11	0.885	-2.282	-2.766	0.219	-1.560	-1.119
C12	1.493	-3.538	-3.436	2.430	3.139	1.124
F13	1.877	-3.275	-4.696	-0.283	-0.411	0.192
F14	2.661	-3.867	-2.746	-0.982	0.121	-0.677
F15	0.745	-4.571	-3.395	-1.278	-1.629	-0.224
C16	0.685	-1.107	-3.466	0.546	0.172	-0.802
C17	0.102	-0.003	-2.847	-0.026	-1.086	1.011
H18	0.871	3.255	4.443	-0.178	-0.116	-1.290
H19	1.146	4.073	2.820	-0.541	-1.158	0.389
H20	1.813	2.415	3.174	-0.781	0.346	-0.179
H21	0.238	0.626	3.281	0.098	-0.368	-0.194
H22	-0.836	1.437	4.358	-0.388	-0.130	1.136
H23	-2.107	-0.142	3.135	-0.649	-0.914	0.546
H24	-2.522	1.468	2.537	-1.542	0.989	-0.104
H25	-1.767	2.216	0.625	-0.096	0.070	0.284
H26	-0.979	1.897	-1.558	-0.296	1.039	-0.380
H27	-0.470	-1.464	0.194	-0.002	-0.023	0.134
H28	0.629	-3.346	-0.913	-0.001	-0.250	-0.077
H29	1.042	-1.027	-4.506	-0.316	-0.101	0.670
H30	-0.027	0.894	-3.403	-0.115	0.619	-0.237